**Bond strengths of NCCC=Cc1cccc(C(=O)O)c1 (calculated, isolated molecules, 298.15 K, machine-learned potential, ±0.6 kcal/mol)**

bond: radicals formed | bond dissociation enthalpy (kcal/mol)
- C-N: amino radical, [NH2] + [CH2]CC=Cc1cccc(C(=O)O)c1 | 86.6
- C-C: [CH2]N + [CH2]C=Cc1cccc(C(=O)O)c1 | 64.1
- C-C: [CH2]CN + [CH]=Cc1cccc(C(=O)O)c1 | 102.0
- C-C: [CH]=CCCN + O=C(O)c1c[c]ccc1 | 117.3
- C-C: NCCC=Cc1c[c]ccc1 + O=[C]O | 106.9
- C-O: NCCC=Cc1cccc([C]=O)c1 + hydroxyl radical, [OH] | 109.5
- N-H: [NH]CCC=Cc1cccc(C(=O)O)c1 + hydrogen atom, [H] | 100.2
- C-H: N[CH]CC=Cc1cccc(C(=O)O)c1 + hydrogen atom, [H] | 92.7
- C-H: NC[CH]C=Cc1cccc(C(=O)O)c1 + hydrogen atom, [H] | 82.6
- C-H: NCC[C]=Cc1cccc(C(=O)O)c1 + hydrogen atom, [H] | 107.9
- C-H: NCCC=[C]c1cccc(C(=O)O)c1 + hydrogen atom, [H] | 105.3
- C-H: NCCC=Cc1[c]ccc(C(=O)O)c1 + hydrogen atom, [H] | 112.3
- C-H: NCCC=Cc1c[c]cc(C(=O)O)c1 + hydrogen atom, [H] | 113.1
- C-H: NCCC=Cc1cc[c]c(C(=O)O)c1 + hydrogen atom, [H] | 114.5
- O-H: NCCC=Cc1cccc(C([O])=O)c1 + hydrogen atom, [H] | 109.4
- C-H: NCCC=Cc1[c]c(C(=O)O)ccc1 + hydrogen atom, [H] | 113.5